**Bond lengths and angles, calculated (gas phase, atoms numbered as in the SMILES, hydrogens last)**

CC(=O)[C@@H]1CCC[C@@H](C(C)(C)C)C1:

bond: length (Å)
C1-C2: 1.511
C2=O3: 1.212
C2-C4: 1.522
C4-C5: 1.524
C5-C6: 1.525
C6-C7: 1.527
C7-C8: 1.532
C8-C9: 1.549
C9-C10: 1.531
C9-C11: 1.530
C9-C12: 1.529
C8-C13: 1.532
C13-C4: 1.535
C1-H14: 1.090
C1-H15: 1.086
C1-H16: 1.091
C4-H17: 1.097
C5-H18: 1.089
C5-H19: 1.094
C6-H20: 1.091
C6-H21: 1.091
C7-H22: 1.095
C7-H23: 1.089
C8-H24: 1.100
C10-H25: 1.091
C10-H26: 1.092
C10-H27: 1.089
C11-H28: 1.089
C11-H29: 1.092
C11-H30: 1.091
C12-H31: 1.090
C12-H32: 1.091
C12-H33: 1.090
C13-H34: 1.089
C13-H35: 1.093

angle: value (degrees)
C1-C2-O3: 120.7
C1-C2-C4: 117.1
O3-C2-C4: 122.2
C2-C4-C5: 112.4
C2-C4-C13: 111.9
C5-C4-C13: 110.7
C4-C5-C6: 111.7
C5-C6-C7: 112.0
C6-C7-C8: 111.2
C7-C8-C9: 114.6
C7-C8-C13: 108.2
C9-C8-C13: 113.6
C8-C9-C10: 109.7
C8-C9-C11: 109.8

COC(=O)/C=C/C=C\C=C\CCl:

bond: length (Å)
C1-O2: 1.431
O2-C3: 1.344
C3=O4: 1.208
C3-C5: 1.474
C5=C6: 1.342
C6-C7: 1.445
C7=C8: 1.351
C8-C9: 1.448
C9=C10: 1.341
C10-C11: 1.484
C11-Cl12: 1.798
C1-H13: 1.084
C1-H14: 1.087
C1-H15: 1.087
C5-H16: 1.081
C6-H17: 1.083
C7-H18: 1.083
C8-H19: 1.084
C9-H20: 1.083
C10-H21: 1.084
C11-H22: 1.086
C11-H23: 1.086

angle: value (degrees)
C1-O2-C3: 114.3
O2-C3-O4: 123.5
O2-C3-C5: 110.8
O4-C3-C5: 125.7
C3-C5-C6: 120.2
C5-C6-C7: 123.2
C6-C7-C8: 125.4
C7-C8-C9: 126.1
C8-C9-C10: 122.5
C9-C10-C11: 123.0
C10-C11-Cl12: 110.5

C[C@@H]1CC[C@@]1(SC(C)(C)C)[C@@H](O)O/N=C/c1ccccc1S:

bond: length (Å)
C1-C2: 1.513
C2-C3: 1.540
C3-C4: 1.540
C4-C5: 1.549
C5-S6: 1.819
S6-C7: 1.849
C7-C8: 1.521
C7-C9: 1.529
C7-C10: 1.525
C5-C11: 1.520
C11-O12: 1.384
C11-O13: 1.423
O13-N14: 1.395
N14=C15: 1.279
C15-C16: 1.464
C16:C17: 1.401
C17:C18: 1.383
C18:C19: 1.394
C19:C20: 1.385
C20:C21: 1.397
C21-S22: 1.770
C5-C2: 1.573
C21:C16: 1.402
C1-H23: 1.090
C1-H24: 1.089
C1-H25: 1.091
C2-H26: 1.093
C3-H27: 1.087
C3-H28: 1.089
C4-H29: 1.091
C4-H30: 1.084
C8-H31: 1.087
C8-H32: 1.089
C8-H33: 1.092
C9-H34: 1.091
C9-H35: 1.090
C9-H36: 1.089
C10-H37: 1.090
C10-H38: 1.093
C10-H39: 1.086
C11-H40: 1.091
O12-H41: 0.969
C15-H42: 1.087
C17-H43: 1.080
C18-H44: 1.080
C19-H45: 1.081
C20-H46: 1.081
S22-H47: 1.335

angle: value (degrees)
C1-C2-C3: 119.8
C1-C2-C5: 122.6
C3-C2-C5: 88.5
C2-C3-C4: 88.7
C3-C4-C5: 89.3
C4-C5-S6: 115.5
C4-C5-C11: 116.7
C4-C5-C2: 87.2
S6-C5-C11: 114.3
S6-C5-C2: 106.7
C11-C5-C2: 112.7
C5-S6-C7: 112.2
S6-C7-C8: 113.5
S6-C7-C9: 102.1

C[C@@H]1CC[C@@]1(SC(C)(C)C)[C@H](O)O/N=C/c1ccccc1S:

bond: length (Å)
C1-C2: 1.517
C2-C3: 1.548
C3-C4: 1.543
C4-C5: 1.550
C5-S6: 1.815
S6-C7: 1.844
C7-C8: 1.526
C7-C9: 1.528
C7-C10: 1.523
C5-C11: 1.533
C11-O12: 1.388
C11-O13: 1.426
O13-N14: 1.390
N14=C15: 1.281
C15-C16: 1.460
C16:C17: 1.404
C17:C18: 1.383
C18:C19: 1.392
C19:C20: 1.385
C20:C21: 1.399
C21-S22: 1.757
C5-C2: 1.571
C21:C16: 1.410
C1-H23: 1.090
C1-H24: 1.090
C1-H25: 1.090
C2-H26: 1.089
C3-H27: 1.087
C3-H28: 1.089
C4-H29: 1.087
C4-H30: 1.089
C8-H31: 1.092
C8-H32: 1.090
C8-H33: 1.087
C9-H34: 1.089
C9-H35: 1.091
C9-H36: 1.090
C10-H37: 1.089
C10-H38: 1.092
C10-H39: 1.089
C11-H40: 1.093
O12-H41: 0.966
C15-H42: 1.088
C17-H43: 1.082
C18-H44: 1.080
C19-H45: 1.081
C20-H46: 1.082
S22-H47: 1.341

angle: value (degrees)
C1-C2-C3: 113.1
C1-C2-C5: 117.1
C3-C2-C5: 88.4
C2-C3-C4: 90.0
C3-C4-C5: 89.4
C4-C5-S6: 118.9
C4-C5-C11: 113.3
C4-C5-C2: 88.8
S6-C5-C11: 110.9
S6-C5-C2: 112.0
C11-C5-C2: 111.0
C5-S6-C7: 108.3
S6-C7-C8: 111.9
S6-C7-C9: 103.0

C[Si](C)(CF)[C@@H]1C[C@@](CN)(C(=O)O)C[C@@H](B(O)O)O1:

bond: length (Å)
C1-Si2: 1.865
Si2-C3: 1.863
Si2-C4: 1.890
C4-F5: 1.412
Si2-C6: 1.888
C6-C7: 1.526
C7-C8: 1.531
C8-C9: 1.548
C9-N10: 1.458
C8-C11: 1.518
C11=O12: 1.208
C11-O13: 1.344
C8-C14: 1.532
C14-C15: 1.527
C15-B16: 1.608
B16-O17: 1.359
B16-O18: 1.354
C15-O19: 1.440
O19-C6: 1.431
C1-H20: 1.090
C1-H21: 1.091
C1-H22: 1.091
C3-H23: 1.091
C3-H24: 1.091
C3-H25: 1.090
C4-H26: 1.091
C4-H27: 1.090
C6-H28: 1.101
C7-H29: 1.092
C7-H30: 1.092
C9-H31: 1.096
C9-H32: 1.090
N10-H33: 1.010
N10-H34: 1.009
O13-H35: 0.967
C14-H36: 1.090
C14-H37: 1.092
C15-H38: 1.097
O17-H39: 0.959
O18-H40: 0.963

angle: value (degrees)
C1-Si2-C3: 112.0
C1-Si2-C4: 108.2
C1-Si2-C6: 110.8
C3-Si2-C4: 110.8
C3-Si2-C6: 110.0
C4-Si2-C6: 104.8
Si2-C4-F5: 109.2
Si2-C6-C7: 114.6
Si2-C6-O19: 105.1
C7-C6-O19: 110.4
C6-C7-C8: 112.1
C7-C8-C9: 110.8
C7-C8-C11: 113.6
C7-C8-C14: 109.1

C[Si](C)(CF)[C@@H]1C[C@@](CN)(C(=O)O)C[C@H](B(O)O)O1:

bond: length (Å)
C1-Si2: 1.867
Si2-C3: 1.858
Si2-C4: 1.895
C4-F5: 1.406
Si2-C6: 1.892
C6-C7: 1.524
C7-C8: 1.531
C8-C9: 1.552
C9-N10: 1.451
C8-C11: 1.517
C11=O12: 1.203
C11-O13: 1.356
C8-C14: 1.531
C14-C15: 1.526
C15-B16: 1.586
B16-O17: 1.360
B16-O18: 1.355
C15-O19: 1.433
O19-C6: 1.427
C1-H20: 1.091
C1-H21: 1.091
C1-H22: 1.091
C3-H23: 1.090
C3-H24: 1.090
C3-H25: 1.091
C4-H26: 1.092
C4-H27: 1.092
C6-H28: 1.102
C7-H29: 1.090
C7-H30: 1.096
C9-H31: 1.091
C9-H32: 1.091
N10-H33: 1.011
N10-H34: 1.011
O13-H35: 0.967
C14-H36: 1.090
C14-H37: 1.094
C15-H38: 1.098
O17-H39: 0.960
O18-H40: 0.965

angle: value (degrees)
C1-Si2-C3: 112.5
C1-Si2-C4: 108.2
C1-Si2-C6: 110.4
C3-Si2-C4: 109.0
C3-Si2-C6: 109.6
C4-Si2-C6: 107.0
Si2-C4-F5: 111.0
Si2-C6-C7: 115.5
Si2-C6-O19: 103.0
C7-C6-O19: 110.8
C6-C7-C8: 111.4
C7-C8-C9: 111.1
C7-C8-C11: 112.0
C7-C8-C14: 109.0